**Geometry and vibrations (computed, gas phase, Å, at the energy minimum)**

C=CCc1cc(CC)on1, C8H11NO

21
C=CCc1cc(CC)on1
C -0.463 3.583 1.276
C 0.001 2.396 1.661
C -0.869 1.209 1.953
C -0.539 0.048 1.071
C -0.545 -0.012 -0.351
C -0.170 -1.284 -0.628
C 0.059 -2.038 -1.888
C 1.521 -2.443 -2.061
O 0.053 -1.952 0.519
N -0.182 -1.095 1.597
H 0.203 4.411 1.080
H -1.524 3.757 1.155
H 1.069 2.247 1.774
H -0.740 0.886 2.986
H -1.916 1.485 1.817
H -0.784 0.773 -1.046
H -0.265 -1.411 -2.717
H -0.574 -2.926 -1.887
H 1.658 -2.992 -2.991
H 1.843 -3.077 -1.237
H 2.163 -1.564 -2.083

Vibrational wavenumbers, cm⁻¹: 34, 51, 73, 110, 169, 207, 279, 301, 381, 419, 442, 562, 641, 667, 718, 787, 794, 815, 912, 934, 939, 957, 970, 1016, 1023, 1030, 1081, 1099, 1124, 1159, 1242, 1266, 1312, 1326, 1335, 1359, 1417, 1456, 1469, 1478, 1488, 1506, 1513, 1534, 1654, 1694, 3048, 3049, 3056, 3099, 3104, 3129, 3138, 3143, 3159, 3238, 3272
Zero-point energy: 110.3 kcal/mol
Entropy at 298.15 K (vibrations below 60 cm^-1 counted as 60): 420.9 J/(mol K)
Rotational constants (GHz): 3.105, 0.670, 0.600

C=CCc1cc(CF)on1, C7H8FNO

18
C=CCc1cc(CF)on1
C -1.814 -2.029 -1.803
C -0.615 -1.452 -1.817
C -0.400 0.033 -1.827
C 0.317 0.497 -0.599
C -0.059 0.320 0.762
C 0.934 0.930 1.452
C 1.179 1.144 2.898
F 0.769 2.414 3.275
O 1.848 1.431 0.602
N 1.447 1.151 -0.700
H -2.720 -1.438 -1.807
H -1.921 -3.104 -1.796
H 0.279 -2.066 -1.812
H 0.194 0.331 -2.691
H -1.365 0.539 -1.892
H -0.927 -0.179 1.152
H 2.240 1.057 3.122
H 0.614 0.421 3.482

Vibrational wavenumbers, cm⁻¹: 36, 63, 70, 107, 171, 241, 348, 370, 398, 442, 575, 642, 688, 758, 798, 836, 911, 932, 943, 956, 999, 1016, 1022, 1032, 1060, 1122, 1162, 1244, 1257, 1313, 1328, 1338, 1410, 1457, 1468, 1480, 1505, 1526, 1660, 1695, 3050, 3080, 3102, 3140, 3143, 3159, 3239, 3276
Zero-point energy: 88.0 kcal/mol
Entropy at 298.15 K (vibrations below 60 cm^-1 counted as 60): 411.6 J/(mol K)
Rotational constants (GHz): 3.350, 0.639, 0.571